Conformers (computed, isolated molecules, atoms numbered as in the SMILES, hydrogens last, machine-learned potential, ±0.4 kJ/mol)

C#C[C@H]1CCC[C@H](CN)C1

{"conformer": "1", "shape": "C6-C7-C8-N9 174°; C7-C8-N9-H22 -55°; C2 on C3 axial; C8 on C7 equatorial", "relative_energy_kj_per_mol": 0.00}
{"conformer": "2", "shape": "C6-C7-C8-N9 63°; C7-C8-N9-H22 67°; C2 on C3 axial; C8 on C7 equatorial", "relative_energy_kj_per_mol": 0.13}
{"conformer": "3", "shape": "C6-C7-C8-N9 -62°; C7-C8-N9-H22 75°; C2 on C3 axial; C8 on C7 equatorial", "relative_energy_kj_per_mol": 1.15}
{"conformer": "4", "shape": "C6-C7-C8-N9 -64°; C7-C8-N9-H22 -76°; C2 on C3 axial; C8 on C7 equatorial", "relative_energy_kj_per_mol": 2.04}
{"conformer": "5", "shape": "C6-C7-C8-N9 -63°; C7-C8-N9-H22 -60°; C2 on C3 axial; C8 on C7 equatorial", "relative_energy_kj_per_mol": 2.51}

C#C[C@H]1CCC[C@@H](CN)C1

{"conformer": "1", "shape": "C6-C7-C8-N9 -174°; C7-C8-N9-H22 169°; C2 on C3 equatorial; C8 on C7 equatorial", "relative_energy_kj_per_mol": 0.00}
{"conformer": "2", "shape": "C6-C7-C8-N9 -63°; C7-C8-N9-H22 73°; C2 on C3 equatorial; C8 on C7 equatorial", "relative_energy_kj_per_mol": 0.12}
{"conformer": "3", "shape": "C6-C7-C8-N9 -175°; C7-C8-N9-H22 -63°; C2 on C3 equatorial; C8 on C7 equatorial", "relative_energy_kj_per_mol": 0.17}
{"conformer": "4", "shape": "C6-C7-C8-N9 -62°; C7-C8-N9-H22 -55°; C2 on C3 equatorial; C8 on C7 equatorial", "relative_energy_kj_per_mol": 0.40}
{"conformer": "5", "shape": "C6-C7-C8-N9 176°; C7-C8-N9-H22 161°; C2 on C3 axial; C8 on C7 axial", "relative_energy_kj_per_mol": 8.79}

C[Si](C)(C)C[C@H](CC=O)Oc1ccccc1

{"conformer": "1", "shape": "C1-Si2-C5-C6 -85°; Si2-C5-C6-C7 176°; C5-C6-C7-C8 75°; C6-C7-C8-O9 7°; C5-C6-O10-C11 -161°", "relative_energy_kj_per_mol": 0.00}
{"conformer": "2", "shape": "C1-Si2-C5-C6 69°; Si2-C5-C6-C7 -69°; C5-C6-C7-C8 103°; C6-C7-C8-O9 10°; C5-C6-O10-C11 -165°", "relative_energy_kj_per_mol": 5.63}
{"conformer": "3", "shape": "C1-Si2-C5-C6 177°; Si2-C5-C6-C7 -85°; C5-C6-C7-C8 165°; C6-C7-C8-O9 -21°; C5-C6-O10-C11 -76°", "relative_energy_kj_per_mol": 6.01}
{"conformer": "4", "shape": "C1-Si2-C5-C6 -83°; Si2-C5-C6-C7 175°; C5-C6-C7-C8 69°; C6-C7-C8-O9 -122°; C5-C6-O10-C11 -161°", "relative_energy_kj_per_mol": 6.13}
{"conformer": "5", "shape": "C1-Si2-C5-C6 162°; Si2-C5-C6-C7 54°; C5-C6-C7-C8 67°; C6-C7-C8-O9 9°; C5-C6-O10-C11 -162°", "relative_energy_kj_per_mol": 9.72}

CC(=O)O/C(C)=C\c1ccc(C#N)cc1

{"conformer": "1", "shape": "C1-C2-O4-C5 179°; C2-O4-C5-C6 -78°; C5-C7-C8-C9 -153°", "relative_energy_kj_per_mol": 0.00}
{"conformer": "2", "shape": "C1-C2-O4-C5 179°; C2-O4-C5-C6 -79°; C5-C7-C8-C9 -154°", "relative_energy_kj_per_mol": 0.04}
{"conformer": "3", "shape": "C1-C2-O4-C5 177°; C2-O4-C5-C6 -74°; C5-C7-C8-C9 -43°", "relative_energy_kj_per_mol": 1.52}

NC(=O)c1cnc(NC[C@H]2CC[C@H](C(F)F)[C@@H]2Br)[nH]1

{"conformer": "1", "shape": "H20-N1-C2-O3 -167°; N1-C2-C4-C5 0°; N6-C7-N8-C9 -15°; C7-N8-C9-C10 105°; N8-C9-C10-C11 -63°", "relative_energy_kj_per_mol": 0.00}
{"conformer": "2", "shape": "H20-N1-C2-O3 11°; N1-C2-C4-C5 0°; N6-C7-N8-C9 -17°; C7-N8-C9-C10 -68°; N8-C9-C10-C11 173°", "relative_energy_kj_per_mol": 1.42}
{"conformer": "3", "shape": "H20-N1-C2-O3 -167°; N1-C2-C4-C5 0°; N6-C7-N8-C9 14°; C7-N8-C9-C10 68°; N8-C9-C10-C11 65°", "relative_energy_kj_per_mol": 2.95}
{"conformer": "4", "shape": "H20-N1-C2-O3 167°; N1-C2-C4-C5 0°; N6-C7-N8-C9 -12°; C7-N8-C9-C10 -179°; N8-C9-C10-C11 -173°", "relative_energy_kj_per_mol": 6.18}
{"conformer": "5", "shape": "H20-N1-C2-O3 -167°; N1-C2-C4-C5 1°; N6-C7-N8-C9 13°; C7-N8-C9-C10 -154°; N8-C9-C10-C11 -63°", "relative_energy_kj_per_mol": 7.09}

NC(=O)c1cnc(NC[C@H]2CC[C@@H](C(F)F)[C@@H]2Br)[nH]1

{"conformer": "1", "shape": "H20-N1-C2-O3 11°; N1-C2-C4-C5 -2°; N6-C7-N8-C9 -146°; C7-N8-C9-C10 -121°; N8-C9-C10-C11 -59°", "relative_energy_kj_per_mol": 0.00}
{"conformer": "2", "shape": "H20-N1-C2-O3 11°; N1-C2-C4-C5 -2°; N6-C7-N8-C9 -155°; C7-N8-C9-C10 64°; N8-C9-C10-C11 78°", "relative_energy_kj_per_mol": 3.75}
{"conformer": "3", "shape": "H20-N1-C2-O3 -10°; N1-C2-C4-C5 1°; N6-C7-N8-C9 3°; C7-N8-C9-C10 -74°; N8-C9-C10-C11 -170°", "relative_energy_kj_per_mol": 6.85}
{"conformer": "4", "shape": "H20-N1-C2-O3 11°; N1-C2-C4-C5 -2°; N6-C7-N8-C9 -147°; C7-N8-C9-C10 60°; N8-C9-C10-C11 66°", "relative_energy_kj_per_mol": 7.28}
{"conformer": "5", "shape": "H20-N1-C2-O3 -10°; N1-C2-C4-C5 0°; N6-C7-N8-C9 14°; C7-N8-C9-C10 -166°; N8-C9-C10-C11 67°", "relative_energy_kj_per_mol": 9.23}